Computed reaction thermochemistry (isolated molecules, 298.15 K, ±3 kJ/mol)

reaction: heat of reaction (kJ/mol), ΔG (kJ/mol)
- c1cc2cc3nccnc3cc2cn1 + O[N+](=O)[O-] (nitric acid) = O=[N+]([O-])c1cc2cc3nccnc3cc2cn1 + O (water): -119, -113
- CN(C)C1COC(C(F)(F)F)C1 + ClCl (chlorine) = CN(C)C1(Cl)COC(C(F)(F)F)C1 + Cl (hydrogen chloride): -150, -146
- C#Cc1ccc2nc(F)[nH]c2c1 + O[N+](=O)[O-] (nitric acid) = C#Cc1cc2[nH]c(F)nc2cc1[N+](=O)[O-] + O (water): -104, -98
- COC(=O)c1ccccc1O + ClCl (chlorine) = O=C(OCCl)c1ccccc1O + Cl (hydrogen chloride): -110, -108
- CC(=O)NC1CC(=O)N(C(=O)O)C1 + ClCl (chlorine) = CC(=O)NC1CN(C(=O)O)C(=O)C1Cl + Cl (hydrogen chloride): -102, -99
- CC(=O)Oc1ccc2cccc(Cl)c2c1 + ClCl (chlorine) = CC(=O)Oc1ccc2c(Cl)ccc(Cl)c2c1 + Cl (hydrogen chloride): -119, -117